A distorted molecule, calculated positions (Å), relaxed positions (Å), forces (eV/Å, ±0.009) and work on the way back, half of force times distance (eV). Atoms in the order of the SMILES, hydrogens last

# NC(=O)CCCCO

N1: at (1.655, -0.514, 2.017); relaxed (1.671, -0.582, 2.015); force (10.763, 0.560, 4.653); work (0.062)
C2: at (0.637, -0.673, 1.338); relaxed (0.532, -0.722, 1.295); force (3.787, -1.380, -10.467); work (0.060)
O3: at (-0.395, -0.577, 1.697); relaxed (-0.566, -0.571, 1.808); force (-14.123, 1.267, 6.121); work (1.551)
C4: at (0.659, -1.013, -0.254); relaxed (0.727, -1.118, -0.154); force (0.617, -6.775, 6.229); work (0.688)
C5: at (-0.387, -0.808, -1.168); relaxed (-0.469, -0.815, -1.048); force (-6.847, 1.967, 5.194); work (0.585)
C6: at (-0.667, 0.684, -1.446); relaxed (-0.560, 0.637, -1.507); force (4.381, -1.468, -5.396); work (0.433)
C7: at (-0.692, 1.760, -0.458); relaxed (-0.763, 1.647, -0.387); force (-1.691, -3.786, 3.952); work (0.414)
O8: at (-2.001, 1.452, 0.414); relaxed (-1.950, 1.421, 0.342); force (1.507, 3.792, -2.883); work (0.083)
H9: at (2.612, -0.698, 1.552); relaxed (2.572, -0.740, 1.608); force (-2.309, 0.539, 1.249); work (0.070)
H10: at (1.718, -0.328, 3.090); relaxed (1.597, -0.398, 2.998); force (-0.783, -0.581, -3.045); work (0.208)
H11: at (1.049, -2.212, -0.062); relaxed (0.917, -2.195, -0.141); force (-1.658, 2.464, -0.881); work (0.165)
H12: at (1.454, -0.754, -0.652); relaxed (1.634, -0.647, -0.541); force (8.010, 3.150, -3.470); work (0.697)
H13: at (-1.333, -1.026, -0.367); relaxed (-1.381, -1.094, -0.519); force (1.478, -0.146, -2.373); work (0.150)
H14: at (-0.503, -1.442, -1.986); relaxed (-0.406, -1.455, -1.928); force (0.137, -0.763, -1.259); work (-0.025)
H15: at (-1.414, 0.644, -2.274); relaxed (-1.395, 0.732, -2.203); force (0.422, 0.877, 0.802); work (0.071)
H16: at (0.581, 0.866, -2.073); relaxed (0.349, 0.905, -2.056); force (-3.339, 0.256, 1.122); work (0.402)
H17: at (0.206, 1.528, 0.232); relaxed (0.105, 1.658, 0.283); force (-1.352, 1.459, -0.941); work (0.139)
H18: at (-0.856, 2.712, -0.867); relaxed (-0.842, 2.645, -0.815); force (0.207, 1.179, -0.145); work (-0.042)
H19: at (-1.791, 0.665, 0.826); relaxed (-1.769, 0.693, 0.949); force (0.793, -2.613, 1.539); work (0.067)

Sum of the work: 5.780 eV. Energy above the relaxed shape: 6.084 eV